**Computed geometry (isolated molecules, Å, at the energy minimum)**

17
C5H7BrO4
C -0.060 0.273 -1.074
H -0.410 -0.233 3.098
H -0.996 2.271 -2.181
C 1.365 -1.076 0.185
H 1.965 -1.945 -0.068
O 0.434 -0.946 -0.905
H -0.048 -2.136 1.495
O 1.449 -1.152 2.633
H -2.008 1.338 -3.356
C -1.622 1.404 -2.349
H 1.995 -0.193 0.251
O -0.935 0.211 -2.096
O 0.218 1.262 -0.456
Br -3.157 1.599 -1.174
H 0.763 0.800 2.121
C 0.632 -1.292 1.475
C 0.416 -0.185 2.401
SMILES: O=C(OCBr)OC[C@@H]1CO1